# Electron affinities of radicals, computed (isolated molecules, 298.15 K, ±1.8 kJ/mol)

radical	anion	electron affinity (kJ/mol)
[CH2]C(=O)C=C	C=CC([CH2-])=O	194.9
CSN1CCC([O])C1	CSN1CCC([O-])C1	227.5